Conformers, computed (isolated molecules, atoms numbered as in the SMILES, hydrogens last, ±0.4 kJ/mol)

**ONCN[C@@H]1C[C@H]2CCCO[C@H]2C1**

{"conformer": "1", "shape": "H14-O1-N2-C3 -124°; O1-N2-C3-N4 -60°; N2-C3-N4-C5 179°; C3-N4-C5-C6 -174°; C6 on C7 axial; C13 on C12 equatorial", "energy_above_the_lowest_kj_per_mol": 0.00}
{"conformer": "2", "shape": "H14-O1-N2-C3 -125°; O1-N2-C3-N4 -61°; N2-C3-N4-C5 -179°; C3-N4-C5-C6 -66°; C6 on C7 axial; C13 on C12 equatorial", "energy_above_the_lowest_kj_per_mol": 1.80}
{"conformer": "3", "shape": "H14-O1-N2-C3 -125°; O1-N2-C3-N4 -53°; N2-C3-N4-C5 -58°; C3-N4-C5-C6 -65°", "energy_above_the_lowest_kj_per_mol": 10.64}
{"conformer": "4", "shape": "H14-O1-N2-C3 -129°; O1-N2-C3-N4 75°; N2-C3-N4-C5 59°; C3-N4-C5-C6 -172°", "energy_above_the_lowest_kj_per_mol": 11.43}
{"conformer": "5", "shape": "H14-O1-N2-C3 -123°; O1-N2-C3-N4 -60°; N2-C3-N4-C5 178°; C3-N4-C5-C6 -172°", "energy_above_the_lowest_kj_per_mol": 12.54}

**CS(=O)(=O)C[C@@H](CC(=O)O)C(=O)O**

{"conformer": "1", "shape": "C1-S2-C5-C6 -76°; S2-C5-C6-C7 145°; C5-C6-C7-C8 -68°; C6-C7-C8-O9 -3°; C7-C8-O10-H22 179°; hydrogen bond O13-H···O3 1.74 Å", "energy_above_the_lowest_kj_per_mol": 0.00}
{"conformer": "2", "shape": "C1-S2-C5-C6 -71°; S2-C5-C6-C7 -48°; C5-C6-C7-C8 84°; C6-C7-C8-O9 17°; C7-C8-O10-H22 -180°", "energy_above_the_lowest_kj_per_mol": 2.45}
{"conformer": "3", "shape": "C1-S2-C5-C6 -160°; S2-C5-C6-C7 -51°; C5-C6-C7-C8 -59°; C6-C7-C8-O9 -12°; C7-C8-O10-H22 -180°", "energy_above_the_lowest_kj_per_mol": 3.51}
{"conformer": "4", "shape": "C1-S2-C5-C6 173°; S2-C5-C6-C7 76°; C5-C6-C7-C8 -161°; C6-C7-C8-O9 -8°; C7-C8-O10-H22 179°; hydrogen bond O13-H···O9 1.79 Å", "energy_above_the_lowest_kj_per_mol": 4.39}
{"conformer": "5", "shape": "C1-S2-C5-C6 -155°; S2-C5-C6-C7 -53°; C5-C6-C7-C8 -158°; C6-C7-C8-O9 21°; C7-C8-O10-H22 -178°", "energy_above_the_lowest_kj_per_mol": 7.37}

**C=C(C)c1ccco1**

{"conformer": "1", "shape": "C1-C2-C4-C5 -180°", "energy_above_the_lowest_kj_per_mol": 0.00}
{"conformer": "2", "shape": "C1-C2-C4-C5 1°", "energy_above_the_lowest_kj_per_mol": 6.53}

**C#CCCOc1cccc(COc2cnn[nH]2)c1O**

{"conformer": "1", "shape": "C2-C3-C4-O5 180°; C3-C4-O5-C6 -178°; C4-O5-C6-C7 -4°; C9-C10-C11-O12 66°; C10-C11-O12-C13 71°", "energy_above_the_lowest_kj_per_mol": 0.00}
{"conformer": "2", "shape": "C2-C3-C4-O5 -180°; C3-C4-O5-C6 -180°; C4-O5-C6-C7 -1°; C9-C10-C11-O12 55°; C10-C11-O12-C13 71°", "energy_above_the_lowest_kj_per_mol": 0.57}
{"conformer": "3", "shape": "C2-C3-C4-O5 -179°; C3-C4-O5-C6 179°; C4-O5-C6-C7 3°; C9-C10-C11-O12 0°; C10-C11-O12-C13 179°", "energy_above_the_lowest_kj_per_mol": 4.60}
{"conformer": "4", "shape": "C2-C3-C4-O5 -179°; C3-C4-O5-C6 -75°; C4-O5-C6-C7 -10°; C9-C10-C11-O12 2°; C10-C11-O12-C13 179°", "energy_above_the_lowest_kj_per_mol": 7.15}
{"conformer": "5", "shape": "C2-C3-C4-O5 -63°; C3-C4-O5-C6 177°; C4-O5-C6-C7 6°; C9-C10-C11-O12 44°; C10-C11-O12-C13 -179°", "energy_above_the_lowest_kj_per_mol": 7.45}

**CCOc1cnco1**

{"conformer": "1", "shape": "C1-C2-O3-C4 -180°; C2-O3-C4-C5 0°", "energy_above_the_lowest_kj_per_mol": 0.00}
{"conformer": "2", "shape": "C1-C2-O3-C4 80°; C2-O3-C4-C5 3°", "energy_above_the_lowest_kj_per_mol": 4.03}
{"conformer": "3", "shape": "C1-C2-O3-C4 62°; C2-O3-C4-C5 -132°", "energy_above_the_lowest_kj_per_mol": 5.79}
{"conformer": "4", "shape": "C1-C2-O3-C4 180°; C2-O3-C4-C5 -180°", "energy_above_the_lowest_kj_per_mol": 7.75}

**C=CN1CCC(SC)CC1**

{"conformer": "1", "shape": "C1-C2-N3-C4 143°; C5-C6-S7-C8 -170°", "energy_above_the_lowest_kj_per_mol": 0.00}
{"conformer": "2", "shape": "C1-C2-N3-C4 7°; C5-C6-S7-C8 172°", "energy_above_the_lowest_kj_per_mol": 0.07}
{"conformer": "3", "shape": "C1-C2-N3-C4 -8°; C5-C6-S7-C8 62°", "energy_above_the_lowest_kj_per_mol": 1.90}
{"conformer": "4", "shape": "C1-C2-N3-C4 11°; C5-C6-S7-C8 -169°", "energy_above_the_lowest_kj_per_mol": 4.55}
{"conformer": "5", "shape": "C1-C2-N3-C4 -9°; C5-C6-S7-C8 179°", "energy_above_the_lowest_kj_per_mol": 20.60}